Calculated positions (Å) and forces (eV/Å, ±0.009), distorted molecules. Atoms in the order of the SMILES, hydrogens last

## FC(F)CC[C@@H](Br)Cc1ccccc1

Energy above the relaxed shape: 2.895 eV

Positions:
F1 -4.196 -0.064 -2.451
C2 -3.335 0.461 -1.540
F3 -3.553 -0.196 -0.366
C4 -1.919 0.264 -1.997
C5 -0.918 0.806 -0.988
C6 0.523 0.666 -1.437
Br7 0.844 1.802 -3.008
C8 1.537 1.041 -0.361
C9 1.497 0.067 0.788
C10 1.997 -1.226 0.624
C11 1.822 -1.849 1.705
C12 1.381 -1.785 2.884
C13 0.887 -0.499 3.061
C14 0.943 0.419 2.017
H15 -3.608 1.505 -1.386
H16 -1.768 -0.806 -2.153
H17 -1.807 0.764 -2.958
H18 -1.119 1.860 -0.777
H19 -1.022 0.261 -0.048
H20 0.716 -0.342 -1.801
H21 1.326 2.052 -0.012
H22 2.532 1.050 -0.806
H23 2.440 -1.511 -0.323
H24 2.331 -3.145 1.519
H25 1.336 -2.501 3.693
H26 0.456 -0.210 4.009
H27 0.556 1.420 2.159

Forces:
F1 0.003 0.006 0.005
C2 -0.032 -0.006 -0.013
F3 0.009 -0.002 0.000
C4 0.023 -0.030 0.035
C5 0.007 0.001 -0.024
C6 0.018 -0.004 -0.019
Br7 -0.001 -0.007 0.012
C8 -0.071 0.168 0.070
C9 -0.096 1.280 -0.988
C10 -0.295 5.804 -4.718
C11 5.519 -14.151 -2.009
C12 -3.178 3.124 5.957
C13 -0.737 0.804 1.294
C14 -0.064 0.172 0.019
H15 0.002 0.008 0.008
H16 -0.001 0.010 -0.002
H17 -0.005 0.013 -0.017
H18 0.002 0.001 0.004
H19 -0.008 -0.005 0.013
H20 -0.013 0.004 -0.005
H21 -0.003 0.045 -0.030
H22 0.002 -0.014 0.010
H23 -0.001 -0.418 0.422
H24 -1.263 3.225 0.461
H25 0.241 -0.189 -0.501
H26 -0.071 0.197 0.024
H27 0.011 -0.031 -0.005

## C1CC([C@@H]2COOO2)C1

Energy above the relaxed shape: 1.105 eV

Positions:
C1 2.186 0.216 0.449
C2 1.229 -0.932 1.009
C3 0.319 -0.541 -0.155
C4 -1.183 -0.558 -0.061
C5 -1.897 0.209 -1.151
O6 -2.491 1.369 -0.514
O7 -2.725 0.774 0.811
O8 -1.485 0.326 1.145
C9 1.080 0.803 -0.304
H10 2.663 0.811 1.334
H11 3.070 -0.277 -0.061
H12 0.789 -0.556 1.934
H13 1.585 -1.858 1.090
H14 0.602 -1.173 -0.968
H15 -1.547 -1.514 0.105
H16 -1.268 0.583 -1.966
H17 -2.774 -0.402 -1.591
H18 1.328 1.201 -1.399
H19 0.543 1.551 0.197

Forces:
C1 3.541 -1.442 3.781
C2 -1.164 5.233 -0.044
C3 -0.183 -0.091 -0.896
C4 1.738 2.971 1.564
C5 -2.379 -0.141 -1.257
O6 0.500 -0.832 0.087
O7 -1.477 1.058 -0.172
O8 1.059 -1.787 -1.044
C9 -0.449 0.188 -4.056
H10 -0.829 -0.695 -1.764
H11 -1.251 0.865 -0.044
H12 0.101 -0.334 0.121
H13 1.269 -3.712 0.258
H14 0.089 -0.510 -0.884
H15 -0.945 -1.673 0.387
H16 0.001 -0.130 0.353
H17 1.485 0.752 0.568
H18 -0.647 -0.897 2.211
H19 -0.459 1.178 0.831

## C=C(C)/C=C/c1ccc(C(F)(F)F)cc1

Energy above the relaxed shape: 1.441 eV

Positions:
C1 -0.802 4.175 1.239
C2 -0.264 3.451 0.336
C3 0.617 3.999 -0.786
C4 -0.328 1.994 0.557
C5 0.251 1.021 -0.328
C6 0.197 -0.440 -0.178
C7 0.607 -1.226 -1.232
C8 0.606 -2.669 -1.113
C9 -0.068 -3.265 -0.089
C10 -0.077 -4.716 -0.031
F11 1.118 -5.220 0.294
F12 -0.926 -5.085 0.887
F13 -0.413 -5.230 -1.224
C14 -0.458 -2.400 1.040
C15 -0.436 -1.057 0.907
H16 -0.878 5.268 1.077
H17 -1.538 3.806 1.959
H18 0.293 3.553 -1.701
H19 0.559 5.009 -0.848
H20 1.715 3.612 -0.661
H21 -1.058 1.605 1.258
H22 0.967 1.387 -1.102
H23 1.178 -0.776 -2.056
H24 0.991 -3.182 -1.992
H25 -0.980 -2.868 1.815
H26 -0.717 -0.475 1.791

Forces:
C1 -3.343 4.035 2.075
C2 3.004 -3.195 -2.127
C3 1.429 -4.198 1.296
C4 0.891 -2.665 -3.444
C5 0.053 2.635 1.934
C6 -1.032 1.077 -0.747
C7 1.611 -1.611 0.247
C8 -0.577 2.376 -1.715
C9 0.964 2.851 1.543
C10 0.331 0.200 -0.279
F11 0.212 -0.322 -0.043
F12 -1.080 -1.291 0.772
F13 -0.098 -0.398 0.247
C14 -0.290 -2.325 -3.002
C15 0.747 0.832 1.388
H16 0.401 -0.594 0.396
H17 0.669 -0.160 0.008
H18 -0.272 -0.151 -0.785
H19 0.043 2.998 -0.075
H20 -1.898 0.963 -0.034
H21 0.175 0.284 0.313
H22 -0.818 -0.295 0.557
H23 -0.549 -0.192 0.269
H24 -0.072 -0.344 0.439
H25 -0.397 -0.469 1.282
H26 -0.104 -0.040 -0.514

## O=[N+]([O-])c1ccc(/C=N\CBr)cc1

Energy above the relaxed shape: 0.496 eV

Positions:
O1 4.254 -0.802 -0.152
N2 3.287 -1.371 0.167
O3 3.247 -2.548 0.590
C4 2.020 -0.612 0.222
C5 1.993 0.725 -0.201
C6 0.822 1.381 -0.187
C7 -0.384 0.750 0.202
C8 -1.577 1.597 0.155
N9 -2.818 1.305 -0.222
C10 -3.056 0.049 -0.792
Br11 -3.944 -1.060 0.534
C12 -0.363 -0.589 0.585
C13 0.835 -1.289 0.538
H14 2.954 1.158 -0.450
H15 0.846 2.429 -0.475
H16 -1.462 2.632 0.515
H17 -2.174 -0.527 -1.153
H18 -3.820 0.160 -1.633
H19 -1.286 -1.034 0.820
H20 0.858 -2.284 0.881

Forces:
O1 3.223 1.837 -1.393
N2 -3.201 -2.529 2.404
O3 -0.074 1.021 -0.677
C4 -1.191 -0.383 -0.740
C5 2.185 -1.824 0.539
C6 -1.443 1.110 0.128
C7 0.788 0.489 -0.532
C8 -2.887 0.005 -0.139
N9 2.875 1.506 0.861
C10 -0.863 -1.008 -1.870
Br11 -0.140 -0.242 0.095
C12 0.740 1.062 -0.916
C13 0.612 0.941 0.487
H14 -0.266 0.242 -0.148
H15 -0.359 -0.126 0.061
H16 0.053 -0.487 -0.214
H17 -0.580 0.416 0.270
H18 1.078 -0.209 1.178
H19 -0.755 -0.806 0.549
H20 0.201 -1.014 0.059

## C=CCCCP(=O)(OC)OC

Energy above the relaxed shape: 2.378 eV

Positions:
C1 2.399 -0.140 3.158
C2 2.416 0.657 2.090
C3 2.700 0.205 0.693
C4 1.534 0.470 -0.260
C5 0.289 -0.330 0.116
P6 -1.052 -0.102 -1.040
O7 -0.734 -0.374 -2.443
O8 -2.268 -0.966 -0.488
C9 -2.484 -2.277 -1.025
O10 -1.224 1.185 -0.445
C11 -2.499 1.977 -1.549
H12 2.611 -1.199 3.069
H13 2.183 0.242 4.144
H14 2.196 1.712 2.217
H15 3.581 0.730 0.315
H16 2.938 -0.862 0.694
H17 1.827 0.220 -1.280
H18 1.292 1.537 -0.252
H19 -0.066 -0.072 1.114
H20 0.516 -1.400 0.120
H21 -2.399 -2.258 -2.108
H22 -3.483 -2.573 -0.726
H23 -1.759 -2.977 -0.612
H24 -2.201 1.886 -2.590
H25 -2.549 3.022 -1.262
H26 -3.467 1.505 -1.396

Forces:
C1 0.016 -0.014 0.013
C2 0.010 -0.029 -0.014
C3 0.046 0.004 -0.033
C4 -0.066 -0.060 0.058
C5 0.931 -1.611 0.054
P6 2.512 -7.204 -1.404
O7 -0.402 0.350 -0.189
O8 -0.261 -0.171 -0.231
C9 -0.031 0.127 0.007
O10 -5.530 10.063 -0.722
C11 0.782 -0.215 0.943
H12 -0.012 0.023 -0.005
H13 -0.003 0.003 0.004
H14 -0.005 0.014 0.002
H15 0.010 0.009 0.015
H16 -0.004 0.009 0.010
H17 0.025 -0.010 -0.017
H18 0.028 -0.044 0.006
H19 0.022 -0.071 -0.057
H20 0.317 -0.104 0.202
H21 0.002 -0.017 -0.019
H22 -0.031 -0.030 -0.002
H23 0.023 0.010 0.012
H24 0.615 -0.392 0.366
H25 0.542 -0.220 0.509
H26 0.464 -0.422 0.492

## CN(C)[C@@H](O)/C=C\C(F)(F)F

Energy above the relaxed shape: 10.855 eV

Positions:
C1 0.136 -1.841 0.754
N2 -0.093 -1.165 -0.428
C3 -1.701 -1.322 -0.317
C4 -0.132 -0.085 -1.136
O5 -0.373 0.213 -2.240
C6 -0.502 1.253 -0.208
C7 0.132 2.164 0.640
C8 1.776 2.016 0.905
F9 2.116 2.832 1.681
F10 2.154 0.715 1.314
F11 2.354 2.030 -0.364
H12 0.099 -1.209 1.640
H13 1.411 -1.776 0.559
H14 0.129 -2.721 0.772
H15 -2.164 -0.940 0.423
H16 -2.353 -0.909 -1.254
H17 -1.938 -2.498 -0.250
H18 1.012 0.003 -0.828
H19 -0.262 -0.586 -2.686
H20 -1.604 1.380 -0.276
H21 -0.456 2.736 1.441

Forces:
C1 9.541 14.733 0.283
N2 -12.141 -6.963 -1.394
C3 -0.154 -6.221 -7.613
C4 12.749 7.626 17.269
O5 -4.658 2.001 -12.289
C6 -1.313 0.879 0.811
C7 1.094 -3.028 0.061
C8 -6.110 -7.615 -7.502
F9 3.792 5.759 5.144
F10 -0.597 1.723 0.332
F11 0.122 1.139 1.594
H12 -0.807 -0.514 0.291
H13 -1.997 -0.321 1.476
H14 -1.786 -12.867 0.030
H15 -2.272 3.111 5.808
H16 1.908 -1.022 1.726
H17 0.350 2.496 -0.387
H18 0.627 1.318 -1.607
H19 0.120 -1.949 -2.744
H20 0.492 0.266 0.292
H21 1.043 -0.553 -1.582

## N#CCC(=O)CC=O

Energy above the relaxed shape: 0.860 eV

Positions:
N1 0.415 -1.641 2.183
C2 0.852 -1.195 1.143
C3 1.360 -0.610 -0.134
C4 0.668 0.668 -0.370
O5 1.366 1.471 -1.034
C6 -0.660 0.940 0.117
C7 -1.671 -0.058 -0.563
O8 -1.392 -0.947 -1.277
H9 2.427 -0.606 -0.045
H10 1.053 -1.378 -0.923
H11 -0.700 0.975 1.133
H12 -0.930 1.964 -0.148
H13 -2.729 0.093 -0.200

Forces:
N1 1.906 2.026 -4.581
C2 -1.651 -2.148 4.238
C3 -1.655 -3.414 0.995
C4 4.436 2.411 -2.611
O5 -2.049 -0.885 1.203
C6 -1.650 0.247 -3.441
C7 -1.215 2.100 3.187
O8 0.835 -1.363 -1.547
H9 0.484 0.658 -0.367
H10 0.411 1.142 0.764
H11 -0.371 -0.739 3.073
H12 -0.066 -0.094 -0.470
H13 0.584 0.059 -0.441

## CC#CC(=O)CCC(N)=O

Energy above the relaxed shape: 0.369 eV

Positions:
C1 3.455 -2.437 -0.205
C2 2.373 -1.497 0.051
C3 1.475 -0.724 0.289
C4 0.389 0.205 0.529
O5 0.013 0.460 1.656
C6 -0.208 0.835 -0.706
C7 -1.375 1.774 -0.418
C8 -2.659 1.010 -0.153
N9 -2.889 0.693 1.147
O10 -3.422 0.711 -1.054
H11 3.843 -2.317 -1.215
H12 3.095 -3.458 -0.093
H13 4.266 -2.282 0.502
H14 0.604 1.371 -1.203
H15 -0.500 0.037 -1.392
H16 -1.157 2.342 0.322
H17 -1.559 2.388 -1.296
H18 -2.124 0.739 1.799
H19 -3.653 0.070 1.336

Forces:
C1 0.012 -0.028 -0.027
C2 -0.077 0.067 0.016
C3 0.061 -0.061 -0.012
C4 0.012 0.017 -0.060
O5 -0.033 0.024 0.036
C6 -0.022 -0.091 -0.064
C7 -1.401 -3.626 -4.719
C8 -0.021 -0.069 -0.144
N9 0.038 0.029 0.023
O10 -0.020 -0.010 0.024
H11 -0.008 -0.002 0.015
H12 0.004 0.008 -0.002
H13 0.013 0.002 0.011
H14 0.008 0.000 -0.005
H15 0.021 0.006 0.000
H16 1.464 3.796 4.964
H17 -0.027 -0.058 -0.052
H18 -0.016 -0.006 -0.004
H19 -0.009 0.001 0.000